# Enthalpies of isomers (computed, isolated molecules, 298.15 K)

## C8H16O2S (±0.2 kcal/mol)

| isomer | enthalpy above the lowest of these (kcal/mol) |
| --- | --- |
| C[C@H]1CCCC[C@@H]1S(C)(=O)=O | 0.0 |
| C[C@H]1CCCC[C@H]1S(C)(=O)=O | 0.4 |

## C5H4N2O2 (±0.4 kcal/mol)

| isomer | enthalpy above the lowest of these (kcal/mol) |
| --- | --- |
| N#Cc1coc(CO)n1 | 0.0 |
| COc1nc(C#N)co1 | 3.2 |

## C8H10O4 (±0.5 kcal/mol)

| isomer | enthalpy above the lowest of these (kcal/mol) |
| --- | --- |
| O=C(O)[C@H]1C[C@@H](C2CC2)OC1=O | 4.1 |
| C#CCC(=O)OC(=O)CCOC | 52.1 |
| CC(=O)[C@H]1C[C@H](C(C)=O)OC1=O | 0.0 |
| C=CCC(=O)OC(=O)CC(C)=O | 11.3 |
| C=C[C@H]1C[C@H](C(=O)OC)C(=O)O1 | 10.3 |